## Conformers, calculated (isolated molecules, atoms numbered as in the SMILES, hydrogens last, machine-learned potential, ±0.004 eV)

### Cc1ccc(/C(CC2CC2)=N\O)cc1

| conformer | shape | relative energy (eV) |
| --- | --- | --- |
| 1 | C4-C5-C6-C7 -131°; C5-C6-C7-C8 62°; C6-C7-C8-C9 149°; C6-N11-O12-H27 176° | 0.000 |
| 2 | C4-C5-C6-C7 -132°; C5-C6-C7-C8 61°; C6-C7-C8-C9 148°; C6-N11-O12-H27 176° | 0.002 |
| 3 | C4-C5-C6-C7 -56°; C5-C6-C7-C8 -69°; C6-C7-C8-C9 83°; C6-N11-O12-H27 -177° | 0.010 |

### Cc1ccc(/C(CCC(=O)O)=N\O)cc1

| conformer | shape | relative energy (eV) |
| --- | --- | --- |
| 1 | C4-C5-C6-C7 54°; C5-C6-C7-C8 -169°; C6-C7-C8-C9 69°; C7-C8-C9-O10 20°; C8-C9-O11-H25 -178° | 0.000 |
| 2 | C4-C5-C6-C7 -124°; C5-C6-C7-C8 -155°; C6-C7-C8-C9 67°; C7-C8-C9-O10 16°; C8-C9-O11-H25 -179° | 0.002 |
| 3 | C4-C5-C6-C7 -125°; C5-C6-C7-C8 -154°; C6-C7-C8-C9 67°; C7-C8-C9-O10 15°; C8-C9-O11-H25 -179° | 0.003 |
| 4 | C4-C5-C6-C7 -45°; C5-C6-C7-C8 -63°; C6-C7-C8-C9 173°; C7-C8-C9-O10 -11°; C8-C9-O11-H25 178° | 0.018 |
| 5 | C4-C5-C6-C7 57°; C5-C6-C7-C8 65°; C6-C7-C8-C9 60°; C7-C8-C9-O10 -105°; C8-C9-O11-H25 -176° | 0.050 |

### Cc1ccc(/C(CF)=N\O)cc1

| conformer | shape | relative energy (eV) |
| --- | --- | --- |
| 1 | C4-C5-C6-C7 -33°; C5-C6-C7-F8 75°; C6-N9-O10-H20 -176° | 0.000 |
| 2 | C4-C5-C6-C7 144°; C5-C6-C7-F8 -55°; C6-N9-O10-H20 -177° | 0.012 |
| 3 | C4-C5-C6-C7 -54°; C5-C6-C7-F8 174°; C6-N9-O10-H20 -178° | 0.115 |

### Cc1ccc(/C(C[Si](C)(C)C)=N/O)cc1

| conformer | shape | relative energy (eV) |
| --- | --- | --- |
| 1 | C4-C5-C6-C7 -30°; C5-C6-C7-Si8 -84°; C6-C7-Si8-C9 65°; C6-N12-O13-H32 177° | 0.000 |
| 2 | C4-C5-C6-C7 -31°; C5-C6-C7-Si8 -84°; C6-C7-Si8-C9 -58°; C6-N12-O13-H32 177° | 0.001 |
| 3 | C4-C5-C6-C7 156°; C5-C6-C7-Si8 -84°; C6-C7-Si8-C9 64°; C6-N12-O13-H32 178° | 0.002 |
| 4 | C4-C5-C6-C7 -171°; C5-C6-C7-Si8 88°; C6-C7-Si8-C9 59°; C6-N12-O13-H32 -177° | 0.010 |
| 5 | C4-C5-C6-C7 -10°; C5-C6-C7-Si8 93°; C6-C7-Si8-C9 -150°; C6-N12-O13-H32 -178° | 0.029 |